Tautomeric equilibria (calculated, gas phase, 298.15 K, from a machine-learned potential, ±0.3 kcal/mol)

| tautomer A | tautomer B | ΔH (A to B) (kcal/mol) | ΔG (A to B) (kcal/mol) |
| --- | --- | --- | --- |
| OCc1nn[nH]n1 | OCc1nnn[nH]1 | 0.3 | 0.1 |
| O=C(Cl)CF | OC(Cl)=CF | 18.9 | 19.1 |
| C#Cc1nc(C2CC2)c[nH]1 | C#Cc1ncc(C2CC2)[nH]1 | -0.4 | -0.5 |